Conformers of CO[C@H]1C[C@H]([Si](C)(C)C)C[C@H]2CCCC[C@@H]21, calculated (isolated molecules, atoms numbered as in the SMILES, hydrogens last, from a machine-learned potential, ±0.1 kcal/mol)

conformer	shape	energy above the lowest (kcal/mol)
1	C1-O2-C3-C4 80°; C4-C5-Si6-C7 64°	0.00
2	C1-O2-C3-C4 -56°; C4-C5-Si6-C7 66°	2.44